## Computed conformers (gas phase, atoms numbered as in the SMILES, hydrogens last, ±0.1 kcal/mol)

### OB(O)Cn1ncc(F)c1Br

conformer  shape                                                                                                  ΔE (kcal/mol)
1          H12-O1-B2-O3 -179°; O1-B2-O3-H13 0°; O1-B2-C4-N5 2°; B2-C4-N5-N6 -7°; hydrogen bond O1-H···N6 1.86 Å   0.00
2          H12-O1-B2-O3 180°; O1-B2-O3-H13 180°; O1-B2-C4-N5 -1°; B2-C4-N5-N6 2°; hydrogen bond O1-H···N6 1.86 Å  3.57
3          H12-O1-B2-O3 -1°; O1-B2-O3-H13 -1°; O1-B2-C4-N5 171°; B2-C4-N5-N6 108°                                 7.69
4          H12-O1-B2-O3 2°; O1-B2-O3-H13 1°; O1-B2-C4-N5 16°; B2-C4-N5-N6 -113°                                   7.70

### OB(O)N(C#CCc1scc2nnc(C(F)F)nc12)c1nncs1

conformer  shape                                                                                                                             ΔE (kcal/mol)
1          H25-O1-B2-O3 0°; O1-B2-O3-H26 -180°; O1-B2-N4-C5 0°; C6-C7-C8-S9 -10°; N13-C14-C15-F16 122°; hydrogen bond O3-H···N21 1.86 Å      0.00
2          H25-O1-B2-O3 0°; O1-B2-O3-H26 180°; O1-B2-N4-C5 0°; C6-C7-C8-S9 -31°; N13-C14-C15-F16 136°; hydrogen bond O3-H···N21 1.86 Å       0.19
3          H25-O1-B2-O3 -179°; O1-B2-O3-H26 180°; O1-B2-N4-C5 0°; C6-C7-C8-S9 -14°; N13-C14-C15-F16 -111°; hydrogen bond O3-H···N21 1.89 Å   1.76
4          H25-O1-B2-O3 -180°; O1-B2-O3-H26 180°; O1-B2-N4-C5 -180°; C6-C7-C8-S9 77°; N13-C14-C15-F16 -59°; hydrogen bond O1-H···N21 1.89 Å  2.46
5          H25-O1-B2-O3 180°; O1-B2-O3-H26 0°; O1-B2-N4-C5 0°; C6-C7-C8-S9 15°; N13-C14-C15-F16 114°                                         4.68

### OB(O)N(CNc1nncs1)N(c1nnon1)C(F)F

conformer  shape                                                                                        ΔE (kcal/mol)
1          H21-O1-B2-O3 -179°; O1-B2-O3-H22 -4°; O1-B2-N4-C5 -179°; B2-N4-C5-N6 -129°; N4-C5-N6-C7 63°  0.00
2          H21-O1-B2-O3 173°; O1-B2-O3-H22 -3°; O1-B2-N4-C5 -12°; B2-N4-C5-N6 37°; N4-C5-N6-C7 86°      1.24
3          H21-O1-B2-O3 0°; O1-B2-O3-H22 -3°; O1-B2-N4-C5 -21°; B2-N4-C5-N6 150°; N4-C5-N6-C7 85°       1.72
4          H21-O1-B2-O3 1°; O1-B2-O3-H22 -1°; O1-B2-N4-C5 -13°; B2-N4-C5-N6 71°; N4-C5-N6-C7 64°        3.94
5          H21-O1-B2-O3 5°; O1-B2-O3-H22 -170°; O1-B2-N4-C5 176°; B2-N4-C5-N6 141°; N4-C5-N6-C7 90°     3.95

### OB(O)N(COc1cnccn1)c1cc[nH]n1

conformer  shape                                                                                                                         ΔE (kcal/mol)
1          H18-O1-B2-O3 -179°; O1-B2-O3-H19 0°; O1-B2-N4-C5 180°; B2-N4-C5-O6 -100°; N4-C5-O6-C7 -179°; hydrogen bond O1-H···N17 1.87 Å  0.00
2          H18-O1-B2-O3 -162°; O1-B2-O3-H19 -171°; O1-B2-N4-C5 22°; B2-N4-C5-O6 -115°; N4-C5-O6-C7 81°; hydrogen bond O1-H···N12 1.88 Å  3.67
3          H18-O1-B2-O3 3°; O1-B2-O3-H19 -172°; O1-B2-N4-C5 16°; B2-N4-C5-O6 83°; N4-C5-O6-C7 178°                                       5.94
4          H18-O1-B2-O3 -1°; O1-B2-O3-H19 1°; O1-B2-N4-C5 -4°; B2-N4-C5-O6 -92°; N4-C5-O6-C7 -173°                                       8.31
5          H18-O1-B2-O3 -1°; O1-B2-O3-H19 0°; O1-B2-N4-C5 -177°; B2-N4-C5-O6 91°; N4-C5-O6-C7 176°                                       8.32

### OB(O)N(Cc1cncc2nc(F)ncc12)c1ccccc1

conformer  shape                                                                                      ΔE (kcal/mol)
1          H23-O1-B2-O3 179°; O1-B2-O3-H24 -2°; O1-B2-N4-C5 174°; B2-N4-C5-C6 124°; N4-C5-C6-C7 110°  0.00
2          H23-O1-B2-O3 -2°; O1-B2-O3-H24 179°; O1-B2-N4-C5 -5°; B2-N4-C5-C6 121°; N4-C5-C6-C7 105°   0.03
3          H23-O1-B2-O3 180°; O1-B2-O3-H24 2°; O1-B2-N4-C5 177°; B2-N4-C5-C6 -94°; N4-C5-C6-C7 91°    1.16
4          H23-O1-B2-O3 0°; O1-B2-O3-H24 -2°; O1-B2-N4-C5 176°; B2-N4-C5-C6 124°; N4-C5-C6-C7 110°    4.16
5          H23-O1-B2-O3 -1°; O1-B2-O3-H24 1°; O1-B2-N4-C5 -173°; B2-N4-C5-C6 82°; N4-C5-C6-C7 2°      5.63

### OB(O)N(OCc1ccccc1)c1nncc2ncncc12

conformer  shape                                                                                                                                                       ΔE (kcal/mol)
1          H23-O1-B2-O3 174°; O1-B2-O3-H24 0°; O1-B2-N4-O5 177°; B2-N4-O5-C6 -82°; N4-O5-C6-C7 -67°; hydrogen bond O1-H···N14 1.83 Å                                   0.00
2          H23-O1-B2-O3 172°; O1-B2-O3-H24 177°; O1-B2-N4-O5 -4°; B2-N4-O5-C6 -94°; N4-O5-C6-C7 176°; hydrogen bond O1-H···O5 2.17 Å; hydrogen bond O3-H···N14 1.87 Å  3.27
3          H23-O1-B2-O3 3°; O1-B2-O3-H24 -176°; O1-B2-N4-O5 7°; B2-N4-O5-C6 98°; N4-O5-C6-C7 -65°; hydrogen bond O3-H···N14 1.84 Å                                     3.44
4          H23-O1-B2-O3 3°; O1-B2-O3-H24 -5°; O1-B2-N4-O5 -4°; B2-N4-O5-C6 103°; N4-O5-C6-C7 -64°                                                                      13.21